# Tautomeric equilibria, calculated (gas phase, 298.15 K, machine-learned potential, ±1.3 kJ/mol)

tautomer A	tautomer B	ΔH (A to B) (kJ/mol)	ΔG (A to B) (kJ/mol)
Cc1n[nH]c(C)n1	Cc1nnc(C)[nH]1	23	27
C=C1NN=C(C)N1	Cc1nnc(C)[nH]1	-93	-92
C=C1N=C(C)NN1	Cc1nnc(C)[nH]1	-119	-119
C=C1NC=NN1	Cc1nnc[nH]1	-97	-97
C=C1N=CNN1	Cc1nnc[nH]1	-126	-128
Cc1ncn[nH]1	Cc1nnc[nH]1	23	25